# Vibrations, calculated (isolated molecules, harmonic)

## C[C@H](O[C@]1(C(C)(C)F)CCCNC1)/C(C=O)=N\c1nc[nH]c1N, C15H24FN5O2

Harmonic vibrations (cm^-1): 21, 30, 52, 62, 70, 82, 111, 124, 136, 170, 180, 183, 202, 210, 222, 232, 241, 252, 268, 275, 283, 302, 308, 324, 344, 364, 390, 401, 423, 439, 448, 460, 480, 503, 518, 535, 558, 590, 633, 653, 680, 696, 728, 737, 784, 793, 803, 825, 840, 845, 866, 891, 904, 940, 950, 954, 959, 970, 981, 1005, 1016, 1045, 1071, 1079, 1088, 1096, 1103, 1132, 1139, 1162, 1171, 1182, 1195, 1199, 1220, 1230, 1250, 1278, 1288, 1289, 1316, 1328, 1337, 1356, 1378, 1382, 1384, 1386, 1396, 1403, 1405, 1415, 1419, 1432, 1477, 1484, 1485, 1489, 1491, 1494, 1495, 1506, 1507, 1517, 1519, 1524, 1550, 1617, 1658, 1668, 1748, 2922, 2956, 2965, 3039, 3042, 3046, 3051, 3056, 3077, 3096, 3105, 3108, 3118, 3126, 3128, 3132, 3148, 3154, 3163, 3260, 3516, 3534, 3606, 3674
Zero-point energy: 10.790 eV
Entropy at 298.15 K (vibrations below 60 cm^-1 counted as 60): 655.3 J/(mol K)
Rotational constants (GHz): 0.391, 0.203, 0.191

## C[C@H](O[C@@]1(C(C)(C)F)CCCNC1)/C(C=O)=N\c1nc[nH]c1N, C15H24FN5O2

Harmonic vibrations (cm^-1): 18, 27, 44, 50, 70, 85, 105, 115, 135, 158, 163, 179, 191, 198, 203, 228, 233, 244, 256, 274, 286, 294, 325, 331, 346, 364, 374, 396, 408, 421, 433, 464, 471, 499, 516, 539, 589, 618, 634, 655, 670, 701, 730, 732, 780, 794, 804, 808, 813, 829, 844, 864, 905, 928, 944, 953, 953, 980, 989, 1001, 1012, 1021, 1055, 1074, 1076, 1103, 1110, 1123, 1154, 1160, 1174, 1180, 1197, 1206, 1215, 1250, 1277, 1278, 1287, 1291, 1314, 1334, 1346, 1357, 1368, 1374, 1384, 1387, 1394, 1395, 1403, 1407, 1412, 1417, 1481, 1486, 1489, 1493, 1495, 1500, 1501, 1507, 1511, 1516, 1519, 1522, 1554, 1623, 1645, 1674, 1756, 2943, 3025, 3039, 3044, 3050, 3054, 3056, 3060, 3071, 3104, 3113, 3118, 3124, 3126, 3132, 3138, 3148, 3149, 3158, 3264, 3524, 3551, 3615, 3670
Zero-point energy: 10.789 eV
Entropy at 298.15 K (vibrations below 60 cm^-1 counted as 60): 661.9 J/(mol K)
Rotational constants (GHz): 0.416, 0.195, 0.161